## Enthalpies of homolysis, calculated (isolated molecules, 298.15 K, ±0.6 kcal/mol)

### C=CC1CCC(=O)C(C(=O)OC)C1

bond: radicals formed | enthalpy of homolysis (kcal/mol)
- C-H: [CH]=CC1CCC(=O)C(C(=O)OC)C1 + hydrogen atom, [H] | 111.1
- C-H: C=[C]C1CCC(=O)C(C(=O)OC)C1 + hydrogen atom, [H] | 108.3
- C-O: C=CC1CCC(=O)C([C]=O)C1 + methoxy radical, C[O] | 100.2
- C-C: vinyl radical, [CH]=C + COC(=O)C1C[CH]CCC1=O | 99.9
- C-H: [CH2]OC(=O)C1CC(C=C)CCC1=O + hydrogen atom, [H] | 99.8
- C-H: C=CC1[CH]C(C(=O)OC)C(=O)CC1 + hydrogen atom, [H] | 99.5
- C-H: C=CC1[CH]CC(=O)C(C(=O)OC)C1 + hydrogen atom, [H] | 99.4
- C-H: C=CC1CCC(=O)[C](C(=O)OC)C1 + hydrogen atom, [H] | 92.2
- C-H: C=CC1C[CH]C(=O)C(C(=O)OC)C1 + hydrogen atom, [H] | 92.2
- C-O: C=CC1CCC(=O)C(C([O])=O)C1 + methyl radical, [CH3] | 88.8
- C-H: C=C[C]1CCC(=O)C(C(=O)OC)C1 + hydrogen atom, [H] | 84.0
- C-C: C=CC1C[CH]C(=O)CC1 + CO[C]=O | 83.4

### C=CC1CCC(=O)C(C(C)(C)C)C1

- C-H: [CH]=CC1CCC(=O)C(C(C)(C)C)C1 + hydrogen atom, [H] | 111.1
- C-H: C=[C]C1CCC(=O)C(C(C)(C)C)C1 + hydrogen atom, [H] | 108.1
- C-H: [CH2]C(C)(C)C1CC(C=C)CCC1=O + hydrogen atom, [H] | 101.8
- C-C: vinyl radical, [CH]=C + CC(C)(C)C1C[CH]CCC1=O | 100.0
- C-H: C=CC1[CH]CC(=O)C(C(C)(C)C)C1 + hydrogen atom, [H] | 99.0
- C-H: C=CC1[CH]C(C(C)(C)C)C(=O)CC1 + hydrogen atom, [H] | 98.3
- C-H: C=CC1C[CH]C(=O)C(C(C)(C)C)C1 + hydrogen atom, [H] | 92.2
- C-H: C=CC1CCC(=O)[C](C(C)(C)C)C1 + hydrogen atom, [H] | 89.1
- C-C: C=CC1CCC(=O)C([C](C)C)C1 + methyl radical, [CH3] | 84.9
- C-H: C=C[C]1CCC(=O)C(C(C)(C)C)C1 + hydrogen atom, [H] | 83.8
- C-C: C=CC1C[CH]C(=O)CC1 + tert-butyl radical, C[C](C)C | 75.4

### C=CC1CCC(=O)C(C(C)C)C1

- C-H: [CH]=CC1CCC(=O)C(C(C)C)C1 + hydrogen atom, [H] | 111.1
- C-H: C=[C]C1CCC(=O)C(C(C)C)C1 + hydrogen atom, [H] | 108.1
- C-H: [CH2]C(C)C1CC(C=C)CCC1=O + hydrogen atom, [H] | 101.3
- C-C: vinyl radical, [CH]=C + CC(C)C1C[CH]CCC1=O | 99.7
- C-H: C=CC1[CH]CC(=O)C(C(C)C)C1 + hydrogen atom, [H] | 99.0
- C-H: C=CC1[CH]C(C(C)C)C(=O)CC1 + hydrogen atom, [H] | 98.7
- C-H: C=CC1CCC(=O)C([C](C)C)C1 + hydrogen atom, [H] | 96.2
- C-H: C=CC1C[CH]C(=O)C(C(C)C)C1 + hydrogen atom, [H] | 91.3
- C-H: C=CC1CCC(=O)[C](C(C)C)C1 + hydrogen atom, [H] | 88.0
- C-C: C=CC1CCC(=O)C([CH]C)C1 + methyl radical, [CH3] | 87.7
- C-H: C=C[C]1CCC(=O)C(C(C)C)C1 + hydrogen atom, [H] | 83.9
- C-C: C=CC1C[CH]C(=O)CC1 + isopropyl radical, C[CH]C | 78.2

### C=CC1CCC(=O)C(C=O)C1

- C-H: [CH]=CC1CCC(=O)C(C=O)C1 + hydrogen atom, [H] | 111.0
- C-H: C=[C]C1CCC(=O)C(C=O)C1 + hydrogen atom, [H] | 108.3
- C-C: vinyl radical, [CH]=C + O=CC1C[CH]CCC1=O | 99.8
- C-H: C=CC1[CH]C(C=O)C(=O)CC1 + hydrogen atom, [H] | 99.4
- C-H: C=CC1[CH]CC(=O)C(C=O)C1 + hydrogen atom, [H] | 99.3
- C-H: C=CC1C[CH]C(=O)C(C=O)C1 + hydrogen atom, [H] | 89.9
- C-H: C=CC1CCC(=O)C([C]=O)C1 + hydrogen atom, [H] | 89.2
- C-H: C=CC1CCC(=O)[C](C=O)C1 + hydrogen atom, [H] | 85.2
- C-H: C=C[C]1CCC(=O)C(C=O)C1 + hydrogen atom, [H] | 84.0
- C-C: C=CC1C[CH]C(=O)CC1 + formyl radical, [CH]=O | 73.3